Enthalpies of isomers of C14H14N2O5S, computed (isolated molecules, 298.15 K, ±0.3 kcal/mol):

isomer: ΔH relative to the lowest isomer listed (kcal/mol)
- CCc1cc2cc(/C=N\O)ccc2c(C(=O)O)c1S(N)(=O)=O: 3.2
- CCc1cc2cc(/C=N/O)ccc2c(C(=O)O)c1S(N)(=O)=O: 0.0